Calculated reaction enthalpies from bond strengths (isolated molecules, 298.15 K, bond dissociation enthalpies in kJ/mol, ±3 kJ/mol):

COc1cc(Br)ccc1NC(C)=O + CCl → C + COc1cc(Br)ccc1NC(=O)CCl
Broken: H-C in COc1cc(Br)ccc1NC(C)=O 409.3, C-Cl in CCl 349.7
Formed: H-C in C 438.0, C-Cl in COc1cc(Br)ccc1NC(=O)CCl 332.4
ΔH = 759.0 - 770.4 = -11.4 kJ/mol

COc1ccc(C(C)C)cc1NC(C)=O + Br → CC(C)Br + COc1ccccc1NC(C)=O
Broken: C-C in COc1ccc(C(C)C)cc1NC(C)=O 425.4, Br-H in Br 364.7
Formed: C-Br in CC(C)Br 297.8, C-H in COc1ccccc1NC(C)=O 474.5
ΔH = 790.1 - 772.3 = 17.8 kJ/mol